## Deprotonation enthalpies (computed, gas phase, 298.15 K, ±0.5 kcal/mol)

### NC(=O)C(N)C(=O)OCC(F)(F)F

| ion formed | atom | deprotonation enthalpy (kcal/mol) |
| --- | --- | --- |
| NC(=O)[C-](N)C(=O)OCC(F)(F)F | C | 337.9 |
| [NH-]C(=O)C(N)C(=O)OCC(F)(F)F | N | 348.8 |
| [NH-]C(C(N)=O)C(=O)OCC(F)(F)F | N | 367.1 |

### CN(C)COC(=O)c1cccc(O)c1

| ion formed | atom | deprotonation enthalpy (kcal/mol) |
| --- | --- | --- |
| CN(C)COC(=O)c1cccc([O-])c1 | O | 342.7 |

### CC(=O)C1CCC(N)CC1

| ion formed | atom | deprotonation enthalpy (kcal/mol) |
| --- | --- | --- |
| [CH2-]C(=O)C1CCC(N)CC1 | C | 364.8 |
| CC(=O)[C-]1CCC(N)CC1 | C | 366.4 |
| CC(=O)C1CCC([NH-])CC1 | N | 390.7 |

### COC=NOC(=O)CCOC

| ion formed | atom | deprotonation enthalpy (kcal/mol) |
| --- | --- | --- |
| COC=NOC(=O)[CH-]COC | C | 360.4 |

### O=C1OCC([SiH3])C1C(F)(F)F

| ion formed | atom | deprotonation enthalpy (kcal/mol) |
| --- | --- | --- |
| O=C1OCC([SiH3])[C-]1C(F)(F)F | C | 345.1 |